Computed reaction energies (isolated molecules, 298.15 K, ±0.02 to 0.05 eV)

reaction	heat of reaction (eV)	ΔG (eV)
CC(C)(C)C(N)Cc1ccccc1 + ClCl → CC(C)(CCl)C(N)Cc1ccccc1 + Cl	-1.251	-1.222
CC(C)(C)C(N)Cc1ccccc1 + O[N+](=O)[O-] → CC(C)(C)C(N)Cc1ccc([N+](=O)[O-])cc1 + O	-1.341	-1.273
CC(C)(C)C(N)Cc1ccccc1 + ClCl → CC(C)(C)C(N)Cc1ccccc1Cl + Cl	-1.303	-1.263
CC(C)(C)C(N)Cc1ccccc1 + O[N+](=O)[O-] → CC(C)(C)C(N)Cc1ccccc1[N+](=O)[O-] + O	-1.233	-1.151
CC(C)(C)C(N)Cc1ccccc1 + ClCl → CC(C)(C)C(N)Cc1ccc(Cl)cc1 + Cl	-1.277	-1.249
CC(C)(C)C(N)Cc1ccccc1 + ClCl → CC(C)(C)C(N)(Cl)Cc1ccccc1 + Cl	-1.527	-1.472
CC(C)(C)C(N)Cc1ccccc1 + C → CC(C)(C)C + NCCc1ccccc1	0.166	0.109
COC(NF)C(=O)O + ClCl → O=C(O)C(NF)OCCl + Cl	-1.331	-1.293
COC(NF)C(=O)O + CN → CNC(=O)C(NF)OC + O	-0.584	-0.539
COC(NF)C(=O)O + ClCl → COC(Cl)(NF)C(=O)O + Cl	-1.358	-1.305
COC(NF)C(=O)O + CO → COC(=O)C(NF)OC + O	-0.244	-0.192
COC(NF)C(=O)O + C → CC(=O)O + COCNF	-0.056	-0.170
COC(NF)C(=O)O + C → COC(C)NF + O=CO	0.070	-0.017
COC(NF)C(=O)O → COCNF + O=C=O	-0.450	-0.911
CC(=O)OCNC(=O)c1cccc(C(C)C)c1 + O → CC(=O)O + CC(C)c1cccc(C(=O)NCO)c1	0.104	0.025
CC(=O)OCNC(=O)c1cccc(C(C)C)c1 + ClCl → CC(=O)OCNC(=O)c1ccc(Cl)c(C(C)C)c1 + Cl	-1.184	-1.152
CC(=O)OCNC(=O)c1cccc(C(C)C)c1 + ClCl → CC(C)c1cccc(C(=O)NCOC(=O)CCl)c1 + Cl	-0.988	-0.936
CC(=O)OCNC(=O)c1cccc(C(C)C)c1 + C → CC(=O)OCNC(=O)c1cccc(C)c1 + CCC	0.172	0.054
CC(=O)OCNC(=O)c1cccc(C(C)C)c1 + O → CC(=O)OCN + CC(C)c1cccc(C(=O)O)c1	0.183	0.070
CC(=O)OCNC(=O)c1cccc(C(C)C)c1 + ClCl → CC(=O)OC(Cl)NC(=O)c1cccc(C(C)C)c1 + Cl	-1.180	-1.143
CC(=O)OCNC(=O)c1cccc(C(C)C)c1 + ClCl → CC(=O)OCNC(=O)c1cc(C(C)C)ccc1Cl + Cl	-1.104	-1.079
CC(=O)OCNC(=O)c1cccc(C(C)C)c1 + C → CC + CC(C)c1cccc(C(=O)NCOC=O)c1	0.450	0.433
COC(=O)CC(C)(C)c1nc(C(N)=O)ncc1C#N + O → COC(=O)CC(C)(C)c1nc(C(=O)O)ncc1C#N + N	0.231	0.236
COC(=O)CC(C)(C)c1nc(C(N)=O)ncc1C#N + C → CC(C)c1nc(C(N)=O)ncc1C#N + CCC(=O)OC	0.157	-0.036
COC(=O)CC(C)(C)c1nc(C(N)=O)ncc1C#N + C → CC(C)(C)c1nc(C(N)=O)ncc1C#N + COC(C)=O	0.159	-0.009
COC(=O)CC(C)(C)c1nc(C(N)=O)ncc1C#N + ClCl → COC(=O)CC(C)(C)c1nc(C(N)=O)nc(Cl)c1C#N + Cl	-1.240	-1.210
COC(=O)CC(C)(C)c1nc(C(N)=O)ncc1C#N + ClCl → COC(=O)CC(C)(CCl)c1nc(C(N)=O)ncc1C#N + Cl	-1.205	-1.172
COC(=O)CC(C)(C)c1nc(C(N)=O)ncc1C#N + O[N+](=O)[O-] → COC(=O)CC(C)(C)c1nc(C(N)=O)nc([N+](=O)[O-])c1C#N + O	-0.884	-0.822
COC(=O)CC(C)(C)c1nc(C(N)=O)ncc1C#N + ClCl → CC(C)(CC(=O)OCCl)c1nc(C(N)=O)ncc1C#N + Cl	-1.194	-1.150
COC(=O)CC(C)(C)c1nc(C(N)=O)ncc1C#N + O → CC(C)(CC(=O)O)c1nc(C(N)=O)ncc1C#N + CO	0.254	0.183
NC(=O)CC=NCCc1ccccc1 + O[N+](=O)[O-] → NC(=O)CC=NCCc1ccccc1[N+](=O)[O-] + O	-1.169	-1.082
NC(=O)CC=NCCc1ccccc1 + ClCl → NC(=O)CC=NCCc1cccc(Cl)c1 + Cl	-1.269	-1.236
NC(=O)CC=NCCc1ccccc1 + C → CC(N)=O + CC=NCCc1ccccc1	0.185	0.007
NC(=O)CC=NCCc1ccccc1 + O[N+](=O)[O-] → NC(=O)CC=NCCc1cccc([N+](=O)[O-])c1 + O	-1.368	-1.272
NC(=O)CC=NCCc1ccccc1 + C → CCc1ccccc1 + CN=CCC(N)=O	0.267	0.130
NC(=O)CC=NCCc1ccccc1 + ClCl → NC(=O)CC=NCC(Cl)c1ccccc1 + Cl	-1.269	-1.243
NC(=O)CC=NCCc1ccccc1 + O → N + O=C(O)CC=NCCc1ccccc1	0.074	0.091
NC(=O)CC=NCCc1ccccc1 + ClCl → NC(=O)C(Cl)C=NCCc1ccccc1 + Cl	-1.025	-1.018
COC1CC(Br)CO1 + ClCl → COC1CC(Cl)(Br)CO1 + Cl	-1.151	-1.096
COC1CC(Br)CO1 + ClCl → COC1CC(Br)C(Cl)O1 + Cl	-1.434	-1.386
COC1CC(Br)CO1 → COC1C=CCO1 + Br	0.738	0.284
COC1CC(Br)CO1 + N → COC1CC(N)CO1 + Br	0.144	0.185
COC1CC(Br)CO1 → COC1CC=CO1 + Br	0.587	0.138
COC1CC(Br)CO1 + Cl → COC1CC(Cl)CO1 + Br	0.073	0.090
CC(=O)Oc1ccc2nc(C=O)[nH]c2c1 + O[N+](=O)[O-] → CC(=O)Oc1ccc2nc(C=O)[nH]c2c1[N+](=O)[O-] + O	-1.200	-1.097
CC(=O)Oc1ccc2nc(C=O)[nH]c2c1 + ClCl → O=Cc1nc2ccc(OC(=O)CCl)cc2[nH]1 + Cl	-0.978	-0.934
CC(=O)Oc1ccc2nc(C=O)[nH]c2c1 + OO → CC(=O)Oc1ccc2nc(C(=O)O)[nH]c2c1 + O	-3.763	-3.693
CC(=O)Oc1ccc2nc(C=O)[nH]c2c1 + C#N → CC(=O)Oc1ccc2nc(C(O)C#N)[nH]c2c1	-0.408	0.072
CC(=O)Oc1ccc2nc(C=O)[nH]c2c1 + [H][H] → CC(=O)Oc1ccc2nc(CO)[nH]c2c1	-0.676	-0.317
CC(=O)Oc1ccc2nc(C=O)[nH]c2c1 + ClCl → CC(=O)Oc1cc(Cl)c2nc(C=O)[nH]c2c1 + Cl	-1.191	-1.165
CC(=O)Oc1ccc2nc(C=O)[nH]c2c1 + O → CC(=O)Oc1ccc2nc(C(O)O)[nH]c2c1	-0.208	0.279
CC(=O)Oc1ccc2nc(C=O)[nH]c2c1 + NO → CC(=O)Oc1ccc2nc(C=NO)[nH]c2c1 + O	-0.612	-0.537
COC(=O)C(O)C=Cc1ccc(N)cc1 + Cl → COC(=O)C(O)CC(Cl)c1ccc(N)cc1	-0.589	-0.117
COC(=O)C(O)C=Cc1ccc(N)cc1 + O → COC(=O)C(O)CC(O)c1ccc(N)cc1	-0.443	0.117
COC(=O)C(O)C=Cc1ccc(N)cc1 + [H][H] → COC(=O)C(O)CCc1ccc(N)cc1	-1.243	-0.827
COC(=O)C(O)C=Cc1ccc(N)cc1 + Cl → COC(=O)C(O)C(Cl)Cc1ccc(N)cc1	-0.574	-0.091
COC(=O)C(O)C=Cc1ccc(N)cc1 + BrBr → COC(=O)C(O)C(Br)C(Br)c1ccc(N)cc1	-1.101	-0.540
COC(=O)C(O)C=Cc1ccc(N)cc1 + C → COC(C)=O + Nc1ccc(C=CCO)cc1	0.220	0.065
COC(=O)C(O)C=Cc1ccc(N)cc1 + C=CC=C → COC(=O)C(O)C1CC=CCC1c1ccc(N)cc1	-1.698	-0.999
COC(=O)C(O)C=Cc1ccc(N)cc1 + ClCl → COC(=O)C(O)C=Cc1ccc(N)cc1Cl + Cl	-1.231	-1.204